Computed geometry of C=CC/C=C/OCC(=O)O, C7H10O3 (gas phase, Å, at the energy minimum)

Rotational constants (GHz): 1.971, 0.835, 0.673

20
C=CC/C=C/OCC(=O)O C7H10O3
C -0.7437 -1.1777 0.7614
C -1.4982 1.1566 1.0700
H -1.3624 2.5491 -2.1349
H -1.7606 -1.5370 0.8296
H 2.0139 -2.8414 0.4998
C -1.6824 2.0650 -0.1169
C 1.8120 -1.2391 -0.8677
O 3.1003 -0.8401 -0.8482
H -2.4523 0.6756 1.3026
C -1.1758 1.8521 -1.3307
C -0.4423 0.1147 0.8734
H -2.2877 2.9481 0.0566
H 3.2834 -0.4552 -1.7144
H 0.5753 0.4683 0.7668
H -0.5772 0.9784 -1.5528
H -1.2564 1.7709 1.9416
C 1.4630 -1.9039 0.4488
H 1.7994 -1.2662 1.2695
O 1.0842 -1.0956 -1.8074
O 0.1076 -2.2225 0.5528